# Conformers (computed, gas phase, atoms numbered as in the SMILES, hydrogens last, ±0.1 kcal/mol)

## COc1ccc(NC(=O)N[C@H]2CO2)cc1

{"conformer": "1", "shape": "C1-O2-C3-C4 180°; C5-C6-N7-C8 -175°; C6-N7-C8-O9 2°; N7-C8-N10-C11 31°; C8-N10-C11-C12 -149°; hydrogen bond N7-H···O13 2.18 Å", "energy_above_the_lowest_kcal_per_mol": 0.00}
{"conformer": "2", "shape": "C1-O2-C3-C4 0°; C5-C6-N7-C8 -112°; C6-N7-C8-O9 172°; N7-C8-N10-C11 169°; C8-N10-C11-C12 -173°", "energy_above_the_lowest_kcal_per_mol": 0.12}
{"conformer": "3", "shape": "C1-O2-C3-C4 1°; C5-C6-N7-C8 -171°; C6-N7-C8-O9 1°; N7-C8-N10-C11 30°; C8-N10-C11-C12 -149°; hydrogen bond N7-H···O13 2.18 Å", "energy_above_the_lowest_kcal_per_mol": 0.25}

## CN(C)/C=C/C=N/C(=O)O

{"conformer": "1", "shape": "C1-N2-C4-C5 -165°; C4-C5-C6-N7 180°; C6-N7-C8-O9 -2°; N7-C8-O10-H20 0°", "energy_above_the_lowest_kcal_per_mol": 0.00}
{"conformer": "2", "shape": "C1-N2-C4-C5 -163°; C4-C5-C6-N7 -180°; C6-N7-C8-O9 -5°; N7-C8-O10-H20 180°", "energy_above_the_lowest_kcal_per_mol": 0.48}
{"conformer": "3", "shape": "C1-N2-C4-C5 168°; C4-C5-C6-N7 -2°; C6-N7-C8-O9 1°; N7-C8-O10-H20 -180°", "energy_above_the_lowest_kcal_per_mol": 1.60}

## CN(C)/C=C\C=N/C(=O)O

{"conformer": "1", "shape": "C1-N2-C4-C5 1°; C4-C5-C6-N7 -174°; C6-N7-C8-O9 -79°; N7-C8-O10-H20 175°", "energy_above_the_lowest_kcal_per_mol": 0.00}
{"conformer": "2", "shape": "C1-N2-C4-C5 -2°; C4-C5-C6-N7 -179°; C6-N7-C8-O9 -38°; N7-C8-O10-H20 1°", "energy_above_the_lowest_kcal_per_mol": 0.89}

## N#C[C@H]1CCCN1

{"conformer": "1", "shape": "differs in other angles", "energy_above_the_lowest_kcal_per_mol": 0.00}
{"conformer": "2", "shape": "differs in other angles", "energy_above_the_lowest_kcal_per_mol": 1.45}
{"conformer": "3", "shape": "differs in other angles", "energy_above_the_lowest_kcal_per_mol": 1.87}

## CS[C@H]1C[C@H](C(F)(F)F)[C@@H](C(F)F)C1

{"conformer": "1", "shape": "C1-S2-C3-C4 175°; C4-C5-C6-F7 65°; C5-C10-C11-F12 178°", "energy_above_the_lowest_kcal_per_mol": 0.00}
{"conformer": "2", "shape": "C1-S2-C3-C4 -178°; C4-C5-C6-F7 178°; C5-C10-C11-F12 180°", "energy_above_the_lowest_kcal_per_mol": 0.18}
{"conformer": "3", "shape": "C1-S2-C3-C4 68°; C4-C5-C6-F7 57°; C5-C10-C11-F12 -178°", "energy_above_the_lowest_kcal_per_mol": 0.46}
{"conformer": "4", "shape": "C1-S2-C3-C4 176°; C4-C5-C6-F7 -176°; C5-C10-C11-F12 -62°", "energy_above_the_lowest_kcal_per_mol": 0.65}
{"conformer": "5", "shape": "C1-S2-C3-C4 -61°; C4-C5-C6-F7 -176°; C5-C10-C11-F12 55°", "energy_above_the_lowest_kcal_per_mol": 1.06}

## CS[C@@H]1C[C@H](C(F)(F)F)[C@@H](C(F)F)C1

{"conformer": "1", "shape": "C1-S2-C3-C4 -176°; C4-C5-C6-F7 180°; C5-C10-C11-F12 -179°", "energy_above_the_lowest_kcal_per_mol": 0.00}
{"conformer": "2", "shape": "C1-S2-C3-C4 -67°; C4-C5-C6-F7 61°; C5-C10-C11-F12 64°", "energy_above_the_lowest_kcal_per_mol": 0.14}
{"conformer": "3", "shape": "C1-S2-C3-C4 -67°; C4-C5-C6-F7 178°; C5-C10-C11-F12 59°", "energy_above_the_lowest_kcal_per_mol": 0.60}
{"conformer": "4", "shape": "C1-S2-C3-C4 59°; C4-C5-C6-F7 178°; C5-C10-C11-F12 -60°", "energy_above_the_lowest_kcal_per_mol": 1.09}
{"conformer": "5", "shape": "C1-S2-C3-C4 -65°; C4-C5-C6-F7 -58°; C5-C10-C11-F12 58°", "energy_above_the_lowest_kcal_per_mol": 1.10}